Interaction energies, computed (gas phase, molecules kept rigid in the shapes that they have in contact, zero with the same shapes far apart, from a machine-learned potential, ±0.4 kJ/mol)

**dimethylamine, CNC and furan, c1ccoc1, N···C**

{"distance_angstrom": 2.86, "energy_kj_per_mol": -5.8}
{"distance_angstrom": 3.06, "energy_kj_per_mol": -13.2}
{"distance_angstrom": 3.26, "energy_kj_per_mol": -14.9}
{"distance_angstrom": 3.46, "energy_kj_per_mol": -14.0}
{"distance_angstrom": 3.66, "energy_kj_per_mol": -12.2}
{"distance_angstrom": 3.96, "energy_kj_per_mol": -9.2}
{"distance_angstrom": 4.26, "energy_kj_per_mol": -6.8}
{"distance_angstrom": 4.76, "energy_kj_per_mol": -4.0}
{"distance_angstrom": 5.26, "energy_kj_per_mol": -2.4}
{"distance_angstrom": 6.26, "energy_kj_per_mol": -0.9}
{"distance_angstrom": 7.26, "energy_kj_per_mol": -0.4}
{"distance_angstrom": 9.26, "energy_kj_per_mol": -0.1}

**[O-][N+]#CCF and benzene, c1ccccc1, N···C**

{"distance_angstrom": 2.84, "energy_kj_per_mol": -12.2}
{"distance_angstrom": 3.04, "energy_kj_per_mol": -21.3}
{"distance_angstrom": 3.24, "energy_kj_per_mol": -23.4}
{"distance_angstrom": 3.44, "energy_kj_per_mol": -22.2}
{"distance_angstrom": 3.64, "energy_kj_per_mol": -19.7}
{"distance_angstrom": 3.94, "energy_kj_per_mol": -15.7}
{"distance_angstrom": 4.24, "energy_kj_per_mol": -12.1}
{"distance_angstrom": 4.74, "energy_kj_per_mol": -7.9}
{"distance_angstrom": 5.24, "energy_kj_per_mol": -5.2}
{"distance_angstrom": 6.24, "energy_kj_per_mol": -2.4}
{"distance_angstrom": 7.24, "energy_kj_per_mol": -1.3}
{"distance_angstrom": 9.24, "energy_kj_per_mol": -0.5}

**naphthalene, c1ccc2ccccc2c1 and acrolein, C=CC=O, C···C**

{"distance_angstrom": 2.93, "energy_kj_per_mol": -11.1}
{"distance_angstrom": 3.13, "energy_kj_per_mol": -18.8}
{"distance_angstrom": 3.33, "energy_kj_per_mol": -20.7}
{"distance_angstrom": 3.53, "energy_kj_per_mol": -19.6}
{"distance_angstrom": 3.73, "energy_kj_per_mol": -17.5}
{"distance_angstrom": 4.03, "energy_kj_per_mol": -13.8}
{"distance_angstrom": 4.33, "energy_kj_per_mol": -10.6}
{"distance_angstrom": 4.83, "energy_kj_per_mol": -6.7}
{"distance_angstrom": 5.33, "energy_kj_per_mol": -4.2}
{"distance_angstrom": 6.33, "energy_kj_per_mol": -1.9}
{"distance_angstrom": 7.33, "energy_kj_per_mol": -0.9}
{"distance_angstrom": 9.33, "energy_kj_per_mol": -0.3}

**methylamine, CN and hydrogen peroxide, OO, N···H**

{"distance_angstrom": 1.41, "energy_kj_per_mol": -11.6}
{"distance_angstrom": 1.61, "energy_kj_per_mol": -37.4}
{"distance_angstrom": 1.81, "energy_kj_per_mol": -43.0}
{"distance_angstrom": 2.01, "energy_kj_per_mol": -40.1}
{"distance_angstrom": 2.21, "energy_kj_per_mol": -34.4}
{"distance_angstrom": 2.51, "energy_kj_per_mol": -25.5}
{"distance_angstrom": 2.81, "energy_kj_per_mol": -18.3}
{"distance_angstrom": 3.31, "energy_kj_per_mol": -10.5}
{"distance_angstrom": 3.81, "energy_kj_per_mol": -6.3}
{"distance_angstrom": 4.81, "energy_kj_per_mol": -2.6}
{"distance_angstrom": 5.81, "energy_kj_per_mol": -1.2}
{"distance_angstrom": 7.81, "energy_kj_per_mol": -0.4}

**COCOCS and chloroform, ClC(Cl)Cl, S···Cl**

{"distance_angstrom": 3.52, "energy_kj_per_mol": -22.5}
{"distance_angstrom": 3.72, "energy_kj_per_mol": -27.9}
{"distance_angstrom": 3.92, "energy_kj_per_mol": -29.3}
{"distance_angstrom": 4.12, "energy_kj_per_mol": -28.5}
{"distance_angstrom": 4.32, "energy_kj_per_mol": -26.6}
{"distance_angstrom": 4.62, "energy_kj_per_mol": -23.2}
{"distance_angstrom": 4.92, "energy_kj_per_mol": -19.8}
{"distance_angstrom": 5.42, "energy_kj_per_mol": -14.6}
{"distance_angstrom": 5.92, "energy_kj_per_mol": -10.3}
{"distance_angstrom": 6.92, "energy_kj_per_mol": -4.7}
{"distance_angstrom": 7.92, "energy_kj_per_mol": -2.0}
{"distance_angstrom": 9.92, "energy_kj_per_mol": -0.4}

**CSC#[N+][O-] and c1cnc[nH]1, N···N**

{"distance_angstrom": 2.59, "energy_kj_per_mol": -20.2}
{"distance_angstrom": 2.79, "energy_kj_per_mol": -36.6}
{"distance_angstrom": 2.99, "energy_kj_per_mol": -40.3}
{"distance_angstrom": 3.19, "energy_kj_per_mol": -38.2}
{"distance_angstrom": 3.39, "energy_kj_per_mol": -34.0}
{"distance_angstrom": 3.69, "energy_kj_per_mol": -27.1}
{"distance_angstrom": 3.99, "energy_kj_per_mol": -21.2}
{"distance_angstrom": 4.49, "energy_kj_per_mol": -14.1}
{"distance_angstrom": 4.99, "energy_kj_per_mol": -9.7}
{"distance_angstrom": 5.99, "energy_kj_per_mol": -5.1}
{"distance_angstrom": 6.99, "energy_kj_per_mol": -3.0}
{"distance_angstrom": 8.99, "energy_kj_per_mol": -1.3}